**Reaction enthalpies from bond strengths (calculated, isolated molecules, 298.15 K, bond dissociation enthalpies in kcal/mol, machine-learned potential, ±0.5 kcal/mol)**

COCC(C)(C)NC(C)=O + F -> CF + CC(=O)NC(C)(C)CO; broken C-O in COCC(C)(C)NC(C)=O 83.3, F-H in F 136.3; formed C-F in CF 110.3, O-H in CC(=O)NC(C)(C)CO 106.5; ΔH 219.6 - 216.8 = 2.8 kcal/mol